**Calculated dissociation curves (isolated molecules, molecules kept rigid in the shapes that they have in contact, zero with the same shapes far apart, from a machine-learned potential, ±0.1 kcal/mol)**

c1ccoc1 and NN, C···N

distance (Å)	energy (kcal/mol)
2.76	-1.3
2.96	-3.3
3.16	-3.7
3.36	-3.5
3.56	-3.0
3.86	-2.3
4.16	-1.7
4.66	-1.0
5.16	-0.6
6.16	-0.3
7.16	-0.1
9.16	0.0

[SH-] and S, S···H

distance (Å)	energy (kcal/mol)
1.64	-9.7
1.84	-14.7
2.04	-15.8
2.24	-15.2
2.44	-13.8
2.74	-11.4
3.04	-9.2
3.54	-6.4
4.04	-4.5
5.04	-2.3
6.04	-1.3
8.04	-0.7

O=C(CO)CO and N#Cc1ccccc1, H···N

distance (Å)	energy (kcal/mol)
1.70	-6.1
1.90	-10.1
2.10	-11.0
2.30	-10.5
2.50	-9.4
2.80	-7.6
3.10	-6.0
3.60	-4.0
4.10	-2.7
5.10	-1.3
6.10	-0.7
8.10	-0.3

C[C@@H]1CCC1=O and C=C, O···C

distance (Å)	energy (kcal/mol)
3.01	-1.4
3.21	-2.4
3.41	-2.6
3.61	-2.5
3.81	-2.2
4.11	-1.7
4.41	-1.3
4.91	-0.8
5.41	-0.5
6.41	-0.2
7.41	-0.1
9.41	0.0